## Cube of single atoms of Be and O, Be17O2, computed

Start (Å):
Be (0.03, -0.01, -0.07); Be (1.40, 0.06, -0.03); Be (2.81, 0.03, -0.01); Be (3.06, 1.16, -0.04); Be (2.92, 2.62, 0.01); Be (1.93, 2.97, 0.11); Be (0.42, 3.01, -0.09); Be (0.07, 2.04, 0.06); Be (0.04, 0.09, 2.12); Be (1.99, 0.04, 3.02); Be (2.98, 0.50, 2.91); Be (3.07, 1.90, 2.98); Be (2.67, 2.99, 2.89); Be (1.29, 2.86, 3.13); Be (0.01, 2.80, 3.05); Be (0.09, 1.45, 2.95); O (2.95, -0.01, 1.49); Be (2.94, 2.95, 1.54); O (0.07, 2.94, 1.48)

Relaxed: Be17O2
Energy released: 1966 kcal/mol, ±2%

* * *

## Fish of single atoms of Na, Na14

Start (Å):
Na (5.13, 1.29, -0.00); Na (2.79, 2.40, -0.05); Na (0.43, 3.65, 0.03); Na (-1.61, 2.30, -0.05); Na (-3.65, 0.56, -0.04); Na (-5.75, -1.23, -0.01); Na (-7.60, -2.74, 0.07); Na (-7.54, 0.05, 0.04); Na (-7.58, 2.67, -0.01); Na (-5.76, 1.33, 0.01); Na (-1.65, -2.39, 0.07); Na (0.43, -3.61, -0.02); Na (2.83, -2.37, -0.01); Na (5.17, -1.31, -0.09)

Relaxed: Na14
Energy released: 975 kJ/mol, ±2%

Heated to 2200 K, 1.5 ps at each temperature: Na13 and Na

* * *

## House of single atoms of Al, Al16

Start (Å):
Al -3.88 -0.02 -0.12
Al -2.07 -0.02 -0.01
Al -0.34 -0.04 -0.06
Al 1.53 0.02 0.09
Al 3.32 -0.00 -0.06
Al 3.80 1.38 -0.03
Al 3.77 3.01 -0.05
Al 3.68 4.79 -0.02
Al 2.61 6.05 -0.05
Al 1.43 7.32 0.06
Al 0.12 8.63 0.05
Al -1.10 7.64 0.05
Al -2.33 6.44 -0.00
Al -3.57 5.31 0.09
Al -3.69 3.63 0.11
Al -3.88 1.79 -0.09

Relaxed: Al16
Energy released: 93.6 eV, ±2%

Relaxed positions (Å):
Al (-2.25, 2.58, 0.08); Al (-0.19, 1.12, 0.30); Al (-0.06, 3.68, 1.45); Al (1.68, -0.48, 0.53); Al (3.84, 0.75, 0.41); Al (2.04, 1.86, -1.20); Al (1.99, 2.22, 1.62); Al (4.31, 3.18, 0.09); Al (2.18, 4.41, -0.09); Al (0.12, 5.88, -0.31); Al (-1.75, 7.47, -0.51); Al (-2.11, 5.13, 1.18); Al (-2.07, 4.77, -1.62); Al (-3.92, 6.25, -0.42); Al (-4.38, 3.81, -0.10); Al (-0.02, 3.31, -1.46)

* * *

## Spider of single atoms of C and H, C19H20

Start (Å):
H 1.33 0.05 -0.03
C 0.71 0.82 0.07
H -0.39 1.01 0.01
C -0.99 0.40 0.03
H -0.85 -0.34 -0.02
C -0.27 -1.03 -0.00
H 0.73 -0.93 0.04
C 2.02 0.84 0.53
H 2.96 1.22 0.84
C 3.65 1.55 0.14
H 4.25 1.75 -0.88
C 0.84 2.08 0.59
H 1.21 2.90 0.80
C 1.53 3.72 0.02
H 1.71 4.23 -0.80
C -0.89 2.15 0.49
H -1.23 2.81 0.88
C -1.50 3.54 0.09
H -1.78 4.27 -0.77
C -2.07 0.75 0.55
H -2.95 1.22 0.82
C -3.72 1.49 0.06
H -4.27 1.69 -0.76
C -2.07 -0.95 0.48
H -2.83 -1.23 0.89
C -3.66 -1.52 0.05
H -4.34 -1.78 -0.86
C -0.83 -2.07 0.44
H -1.14 -2.95 0.97
C -1.41 -3.67 0.06
H -1.75 -4.33 -0.81
C 0.84 -2.00 0.45
H 1.27 -2.95 0.92
C 1.44 -3.55 0.07
H 1.81 -4.26 -0.70
C 2.03 -0.85 0.49
H 2.95 -1.24 0.88
C 3.63 -1.58 0.15
H 4.27 -1.74 -0.82

Relaxed: C18H18 and CH2
Energy released: 104.4 eV, ±2%

Relaxed positions (Å):
H -0.39 1.04 -0.20
C 0.52 1.46 0.23
H -3.09 1.12 -1.49
C -2.80 0.09 -1.36
H -2.11 -0.34 -2.08
C -0.53 -1.69 0.30
H -0.91 -0.81 0.80
C 1.56 0.58 0.68
H 2.98 1.37 2.17
C 2.94 0.87 1.20
H 3.60 1.39 0.51
C 0.62 2.79 0.30
H 3.34 4.06 -0.43
C 4.40 4.00 -0.27
H 5.25 4.46 -0.75
C 0.73 4.05 0.37
H 1.75 5.81 0.88
C 0.86 5.36 0.45
H 0.08 6.02 0.10
C -3.31 -0.67 -0.31
H -4.53 -0.69 1.46
C -4.18 -0.11 0.61
H -4.50 0.91 0.51
C -2.91 -2.10 -0.19
H -4.86 -2.79 0.22
C -3.82 -3.04 0.10
H -3.53 -4.08 0.21
C -1.48 -2.46 -0.42
H -1.98 -3.94 -1.85
C -1.18 -3.44 -1.31
H -0.17 -3.70 -1.55
C 0.88 -1.93 0.45
H 2.54 -3.25 0.54
C 1.47 -3.16 0.39
H 0.90 -4.06 0.26
C 1.71 -0.77 0.75
H 3.30 -1.09 2.25
C 3.14 -0.68 1.26
H 3.90 -1.06 0.58

* * *

## Table of single atoms of Si, Si22

Start (Å):
Si -4.77 -3.10 -0.00
Si -2.57 -3.11 0.03
Si -0.18 -3.19 -0.02
Si 1.90 -3.32 0.06
Si 4.35 -3.16 0.08
Si 4.73 -1.39 -0.01
Si 4.73 1.02 0.05
Si 4.76 3.17 0.03
Si 2.37 3.06 0.05
Si 0.28 3.05 -0.06
Si -2.08 3.16 -0.01
Si -4.19 3.22 -0.06
Si -4.61 1.41 0.05
Si -4.63 -0.72 0.03
Si -4.75 -3.10 -2.39
Si -4.72 -3.13 -4.69
Si -4.73 3.04 -2.38
Si -4.69 3.18 -4.78
Si 4.68 -3.14 -2.29
Si 4.72 -3.12 -4.69
Si 4.75 3.15 -2.32
Si 4.76 3.13 -4.71

Relaxed: Si22
Energy released: 31.6 eV, ±2%

* * *

## Tree of single atoms of N, N12

Start (Å):
N (-0.08, -0.02, 0.09); N (-0.05, 1.34, -0.06); N (0.09, 2.67, -0.09); N (-0.07, 3.93, -0.13); N (0.06, 5.28, 0.04); N (-0.04, 6.74, 0.12); N (-2.86, 2.87, -0.06); N (-1.41, 2.34, 0.08); N (1.44, 2.39, 0.01); N (2.90, 2.80, -0.01); N (-1.94, 5.14, -0.01); N (2.04, 5.27, -0.05)

Relaxed: 5 N2 and 2 N
Energy released: 35.6 eV, ±2%